# Heats of reaction (computed, isolated molecules, 298.15 K, from a machine-learned potential, ±0.7 kcal/mol)

reaction	heat of reaction (kcal/mol)	Gibbs energy of reaction (kcal/mol)	log10 K
CSc1cccc(CC[N+](=O)[O-])c1 + 3 [H][H] (hydrogen) = CSc1cccc(CCN)c1 + 2 O (water)	-102.8	-99.7	73.1
CCC(N)CC + C (methane) = CCC (propane) + CCCN	5.5	3.6	-2.6
CC(=O)NC(O)C(=O)OCC(F)(F)F = CC(=O)NC(=O)C(=O)OCC(F)(F)F + [H][H] (hydrogen)	13.1	4.9	-3.6
CC(=O)NCCBr + N (ammonia) = CC(=O)NCCN + Br (hydrogen bromide)	4.9	5.4	-3.9
C=CC1CC1c1ccc(C#N)cc1 + O[N+](=O)[O-] (nitric acid) = C=CC1CC1c1ccc(C#N)c([N+](=O)[O-])c1 + O (water)	-23.6	-21.9	16.1
N#Cc1ccc(N2CC2c2ccco2)cc1 + C (methane) = C#N (hydrogen cyanide) + Cc1ccc(N2CC2c2ccco2)cc1	10.3	8.7	-6.4
CS(=O)(=O)N1CCCO1 + ClCl (chlorine) = CS(=O)(=O)N1OCCC1Cl + Cl (hydrogen chloride)	-29.3	-28.5	20.9
CC(F)c1ccco1 + ClCl (chlorine) = CC(F)c1occc1Cl + Cl (hydrogen chloride)	-26.3	-25.8	18.9